Computed vibrations (isolated molecules, harmonic)

N#C[C@]1(N)C[C@@H](C(F)F)CCNCS1, C8H13F2N3S:

Vibrational wavenumbers, cm⁻¹: 45, 60, 82, 127, 146, 175, 182, 222, 241, 259, 308, 329, 344, 358, 385, 404, 432, 482, 494, 525, 539, 598, 633, 651, 665, 710, 800, 805, 862, 894, 906, 962, 972, 1053, 1062, 1080, 1110, 1124, 1131, 1144, 1170, 1189, 1224, 1252, 1276, 1295, 1311, 1318, 1344, 1370, 1377, 1393, 1404, 1412, 1447, 1467, 1488, 1497, 1509, 1530, 1645, 2271, 3040, 3048, 3057, 3070, 3075, 3078, 3096, 3112, 3124, 3137, 3484, 3548, 3584
Zero-point energy: 137.2 kcal/mol
Entropy at 298.15 K (vibrations below 60 cm^-1 counted as 60): 489.2 J/(mol K)
Rotational constants (GHz): 0.753, 0.512, 0.368

C=C/C(=C\C(C)(C)C)C1CC1, C11H18:

Vibrational wavenumbers, cm⁻¹: 50, 80, 98, 145, 183, 196, 217, 223, 240, 274, 300, 336, 374, 386, 406, 469, 476, 528, 596, 742, 761, 772, 808, 836, 874, 904, 929, 936, 948, 949, 962, 982, 1026, 1035, 1053, 1057, 1058, 1083, 1116, 1140, 1201, 1204, 1230, 1246, 1274, 1292, 1326, 1376, 1401, 1402, 1417, 1432, 1459, 1471, 1486, 1491, 1492, 1510, 1511, 1515, 1523, 1637, 1686, 3025, 3031, 3034, 3101, 3103, 3104, 3109, 3128, 3131, 3139, 3141, 3142, 3153, 3157, 3206, 3228, 3243, 3249
Zero-point energy: 163.8 kcal/mol
Entropy at 298.15 K (vibrations below 60 cm^-1 counted as 60): 456.6 J/(mol K)
Rotational constants (GHz): 1.611, 0.717, 0.576

COc1ccc(CCCc2cccs2)cc1, C14H16OS:

Vibrational wavenumbers, cm⁻¹: 20, 31, 43, 64, 86, 97, 158, 205, 246, 251, 278, 335, 351, 386, 410, 425, 469, 500, 522, 555, 572, 611, 647, 660, 706, 716, 735, 760, 804, 825, 833, 839, 855, 866, 887, 913, 950, 977, 981, 1021, 1033, 1058, 1084, 1088, 1096, 1123, 1143, 1183, 1186, 1196, 1213, 1214, 1235, 1272, 1284, 1303, 1336, 1337, 1358, 1380, 1387, 1401, 1453, 1479, 1484, 1484, 1490, 1494, 1506, 1518, 1555, 1581, 1629, 1665, 3019, 3029, 3036, 3040, 3070, 3084, 3086, 3088, 3156, 3166, 3176, 3203, 3203, 3215, 3221, 3255
Zero-point energy: 167.1 kcal/mol
Entropy at 298.15 K (vibrations below 60 cm^-1 counted as 60): 516.4 J/(mol K)
Rotational constants (GHz): 1.009, 0.232, 0.201

Fc1ccc([C@H]2C=C2Cl)cc1, C9H6ClF:

Vibrational wavenumbers, cm⁻¹: 30, 60, 132, 191, 288, 310, 370, 420, 422, 460, 530, 551, 607, 644, 712, 737, 771, 831, 844, 857, 874, 958, 977, 978, 1032, 1060, 1112, 1166, 1177, 1255, 1271, 1304, 1322, 1384, 1454, 1552, 1644, 1659, 1775, 3091, 3179, 3183, 3214, 3215, 3299
Zero-point energy: 75.6 kcal/mol
Entropy at 298.15 K (vibrations below 60 cm^-1 counted as 60): 405.7 J/(mol K)
Rotational constants (GHz): 2.476, 0.444, 0.413

N#CCC(=O)c1cccc([N+](=O)[O-])c1, C9H6N2O3:

Vibrational wavenumbers, cm⁻¹: 32, 47, 54, 106, 139, 162, 188, 276, 338, 357, 370, 420, 429, 463, 495, 548, 583, 665, 679, 718, 758, 782, 834, 898, 920, 947, 965, 974, 1017, 1020, 1064, 1108, 1133, 1181, 1204, 1292, 1305, 1328, 1349, 1386, 1465, 1466, 1518, 1596, 1632, 1665, 1759, 2300, 3067, 3139, 3205, 3218, 3230, 3236
Zero-point energy: 87.2 kcal/mol
Entropy at 298.15 K (vibrations below 60 cm^-1 counted as 60): 459.3 J/(mol K)
Rotational constants (GHz): 1.042, 0.510, 0.371

FC(F)(F)CSSCOC(F)(F)F, C4H4F6OS2:

Vibrational wavenumbers, cm⁻¹: 18, 31, 37, 52, 72, 119, 167, 176, 226, 246, 330, 359, 377, 439, 441, 523, 538, 540, 607, 624, 647, 674, 769, 793, 858, 887, 888, 947, 1065, 1110, 1168, 1201, 1250, 1267, 1276, 1301, 1307, 1347, 1377, 1453, 1484, 3064, 3086, 3141, 3161
Zero-point energy: 59.3 kcal/mol
Entropy at 298.15 K (vibrations below 60 cm^-1 counted as 60): 495.6 J/(mol K)
Rotational constants (GHz): 1.061, 0.293, 0.263